Computed geometry (isolated molecules, Å, at the energy minimum)

NC(=O)c1csc2ccccc12, C9H7NOS:

Rotational constants (GHz): 1.343, 0.736, 0.482

19
NC(=O)c1csc2ccccc12 C9H7NOS
H 1.0705 2.9802 -0.0468
C 0.4574 2.0934 -0.0501
C -0.2208 -0.1286 0.0863
H -1.4047 -3.2914 0.2599
C -2.6690 -0.1579 -0.0355
C -1.4065 -2.2140 0.1776
C -2.6306 -1.5356 0.0661
O 2.6436 -0.6494 0.6968
C 0.8810 0.8024 0.0592
S -1.2512 2.2522 -0.1327
H -3.5546 -2.0960 0.0621
C 2.3039 0.3961 0.1748
C -0.2070 -1.5290 0.1901
C -1.4562 0.5346 -0.0243
H 4.1670 0.9735 -0.3317
N 3.2155 1.2959 -0.3084
H -3.6086 0.3697 -0.1186
H 0.7359 -2.0436 0.2925
H 2.9345 1.9472 -1.0174

CC(C)(C)COCOC[C@H]1CO1, C9H18O3:

Rotational constants (GHz): 1.381, 0.519, 0.431

30
CC(C)(C)COCOC[C@H]1CO1 C9H18O3
H -1.1196 0.4013 -0.4231
C 1.3360 1.3425 0.2549
O 0.2733 -0.9065 -1.2119
C -0.3933 0.3516 -1.2385
H 1.8947 0.4090 0.3076
C 1.6405 1.4139 -2.2276
C -0.6093 -1.9832 -1.1581
H -0.6591 2.9076 -2.0949
H -0.9307 0.4512 -2.1902
H 0.2998 -1.1845 3.6061
H -0.8745 2.8520 -0.3407
H 0.0101 -2.8774 -1.2624
H -0.1429 -3.2191 1.2045
H -1.2213 -1.5903 4.5528
C -0.1381 2.7922 -1.1432
C -0.7639 -1.3879 3.5937
H 0.3030 -1.4956 1.1567
C -1.3724 -1.9230 2.3786
O -1.5236 -0.5453 2.7252
H 2.3537 2.2343 -2.1399
H -2.2862 -2.4998 2.4632
C 0.6250 1.4716 -1.0903
H -1.3509 -1.9298 -1.9582
H 1.1434 1.5005 -3.1953
O -1.3517 -2.0247 0.0293
C -0.5350 -2.1952 1.1752
H 2.1903 0.4747 -2.2103
H 2.0357 2.1678 0.3933
H 0.6174 1.3611 1.0763
H 0.5497 3.6311 -1.0329